Bond strengths, computed (gas phase, 298.15 K, some bonds left out, ±0.02 eV)

CC(=O)Oc1ccc2ccc(C(C)C)nc2c1:

{"bond": "C-O", "radicals_formed": "C[C]=O + CC(C)c1ccc2ccc([O])cc2n1", "bond_dissociation_enthalpy_ev": 3.270}
{"bond": "C-C", "radicals_formed": "C[CH]c1ccc2ccc(OC(C)=O)cc2n1 + [CH3]", "bond_dissociation_enthalpy_ev": 3.313}
{"bond": "C-H", "radicals_formed": "C[C](C)c1ccc2ccc(OC(C)=O)cc2n1 + [H]", "bond_dissociation_enthalpy_ev": 3.726}
{"bond": "C-C", "radicals_formed": "[CH3] + CC(C)c1ccc2ccc(O[C]=O)cc2n1", "bond_dissociation_enthalpy_ev": 4.038}
{"bond": "C-C", "radicals_formed": "CC(=O)Oc1ccc2cc[c]nc2c1 + C[CH]C", "bond_dissociation_enthalpy_ev": 4.211}
{"bond": "C-H", "radicals_formed": "[CH2]C(=O)Oc1ccc2ccc(C(C)C)nc2c1 + [H]", "bond_dissociation_enthalpy_ev": 4.272}
{"bond": "C-O", "radicals_formed": "CC([O])=O + CC(C)c1ccc2cc[c]cc2n1", "bond_dissociation_enthalpy_ev": 4.341}
{"bond": "C-H", "radicals_formed": "[CH2]C(C)c1ccc2ccc(OC(C)=O)cc2n1 + [H]", "bond_dissociation_enthalpy_ev": 4.417}
{"bond": "C-H", "radicals_formed": "CC(=O)Oc1ccc2[c]cc(C(C)C)nc2c1 + [H]", "bond_dissociation_enthalpy_ev": 4.868}
{"bond": "C-H", "radicals_formed": "CC(=O)Oc1ccc2c[c]c(C(C)C)nc2c1 + [H]", "bond_dissociation_enthalpy_ev": 4.889}
{"bond": "C-H", "radicals_formed": "CC(=O)Oc1c[c]c2ccc(C(C)C)nc2c1 + [H]", "bond_dissociation_enthalpy_ev": 4.904}
{"bond": "C-H", "radicals_formed": "CC(=O)Oc1[c]cc2ccc(C(C)C)nc2c1 + [H]", "bond_dissociation_enthalpy_ev": 4.957}
{"bond": "C-H", "radicals_formed": "CC(=O)Oc1[c]c2nc(C(C)C)ccc2cc1 + [H]", "bond_dissociation_enthalpy_ev": 5.074}

C#CN1CCN([N+](=O)[O-])CC1:

{"bond": "N-N", "radicals_formed": "C#CN1CC[N]CC1 + O=[N+][O-]", "bond_dissociation_enthalpy_ev": 2.045}
{"bond": "C-H", "radicals_formed": "C#CN1C[CH]N([N+](=O)[O-])CC1 + [H]", "bond_dissociation_enthalpy_ev": 4.104}
{"bond": "C-H", "radicals_formed": "C#CN1[CH]CN([N+](=O)[O-])CC1 + [H]", "bond_dissociation_enthalpy_ev": 4.106}
{"bond": "C-N", "radicals_formed": "[C]#C + O=[N+]([O-])N1CC[N]CC1", "bond_dissociation_enthalpy_ev": 4.950}
{"bond": "C-H", "radicals_formed": "[C]#CN1CCN([N+](=O)[O-])CC1 + [H]", "bond_dissociation_enthalpy_ev": 5.000}

FC1COC(S)(OCc2ccccc2)C1:

{"bond": "C-S", "radicals_formed": "FC1CO[C](OCc2ccccc2)C1 + [SH]", "bond_dissociation_enthalpy_ev": 3.137}
{"bond": "C-H", "radicals_formed": "FC1COC(S)(O[CH]c2ccccc2)C1 + [H]", "bond_dissociation_enthalpy_ev": 3.675}
{"bond": "C-O", "radicals_formed": "FC1CO[C](S)C1 + [O]Cc1ccccc1", "bond_dissociation_enthalpy_ev": 3.746}
{"bond": "S-H", "radicals_formed": "FC1COC([S])(OCc2ccccc2)C1 + [H]", "bond_dissociation_enthalpy_ev": 3.847}
{"bond": "C-H", "radicals_formed": "FC1[CH]OC(S)(OCc2ccccc2)C1 + [H]", "bond_dissociation_enthalpy_ev": 4.121}
{"bond": "C-H", "radicals_formed": "F[C]1COC(S)(OCc2ccccc2)C1 + [H]", "bond_dissociation_enthalpy_ev": 4.338}
{"bond": "C-H", "radicals_formed": "FC1[CH]C(S)(OCc2ccccc2)OC1 + [H]", "bond_dissociation_enthalpy_ev": 4.358}
{"bond": "C-C", "radicals_formed": "[CH2]OC1(S)CC(F)CO1 + [c]1ccccc1", "bond_dissociation_enthalpy_ev": 4.385}
{"bond": "C-F", "radicals_formed": "[F] + SC1(OCc2ccccc2)C[CH]CO1", "bond_dissociation_enthalpy_ev": 4.866}
{"bond": "C-H", "radicals_formed": "FC1COC(S)(OCc2c[c]ccc2)C1 + [H]", "bond_dissociation_enthalpy_ev": 4.883}
{"bond": "C-H", "radicals_formed": "FC1COC(S)(OCc2cc[c]cc2)C1 + [H]", "bond_dissociation_enthalpy_ev": 4.895}
{"bond": "C-H", "radicals_formed": "FC1COC(S)(OCc2[c]cccc2)C1 + [H]", "bond_dissociation_enthalpy_ev": 4.899}

CP(C)C1COCN1:

{"bond": "C-P", "radicals_formed": "C[P]C + [CH]1COCN1", "bond_dissociation_enthalpy_ev": 2.957}
{"bond": "C-P", "radicals_formed": "[CH3] + C[P]C1COCN1", "bond_dissociation_enthalpy_ev": 3.266}
{"bond": "N-H", "radicals_formed": "CP(C)C1COC[N]1 + [H]", "bond_dissociation_enthalpy_ev": 3.916}
{"bond": "C-H", "radicals_formed": "CP(C)[C]1COCN1 + [H]", "bond_dissociation_enthalpy_ev": 3.931}
{"bond": "C-H", "radicals_formed": "CP(C)C1[CH]OCN1 + [H]", "bond_dissociation_enthalpy_ev": 4.056}
{"bond": "C-H", "radicals_formed": "CP(C)C1CO[CH]N1 + [H]", "bond_dissociation_enthalpy_ev": 4.060}
{"bond": "C-H", "radicals_formed": "[CH2]P(C)C1COCN1 + [H]", "bond_dissociation_enthalpy_ev": 4.221}

C=C(C)C(Br)CS(C)(=O)=O:

{"bond": "C-Br", "radicals_formed": "C=C(C)[CH]CS(C)(=O)=O + [Br]", "bond_dissociation_enthalpy_ev": 2.413}
{"bond": "C-S", "radicals_formed": "[CH2]C(Br)C(=C)C + C[S](=O)=O", "bond_dissociation_enthalpy_ev": 2.957}
{"bond": "C-S", "radicals_formed": "C=C(C)C(Br)C[S](=O)=O + [CH3]", "bond_dissociation_enthalpy_ev": 3.106}
{"bond": "C-C", "radicals_formed": "C=C(C)[CH]Br + [CH2]S(C)(=O)=O", "bond_dissociation_enthalpy_ev": 3.406}
{"bond": "C-H", "radicals_formed": "C=C(C)[C](Br)CS(C)(=O)=O + [H]", "bond_dissociation_enthalpy_ev": 3.681}
{"bond": "C-H", "radicals_formed": "[CH2]C(=C)C(Br)CS(C)(=O)=O + [H]", "bond_dissociation_enthalpy_ev": 3.882}
{"bond": "C-C", "radicals_formed": "C=[C]C + CS(=O)(=O)C[CH]Br", "bond_dissociation_enthalpy_ev": 4.169}
{"bond": "C-H", "radicals_formed": "C=C(C)C(Br)[CH]S(C)(=O)=O + [H]", "bond_dissociation_enthalpy_ev": 4.247}
{"bond": "C-C", "radicals_formed": "C=[C]C(Br)CS(C)(=O)=O + [CH3]", "bond_dissociation_enthalpy_ev": 4.418}
{"bond": "C-H", "radicals_formed": "[CH2]S(=O)(=O)CC(Br)C(=C)C + [H]", "bond_dissociation_enthalpy_ev": 4.529}
{"bond": "C-H", "radicals_formed": "[CH]=C(C)C(Br)CS(C)(=O)=O + [H]", "bond_dissociation_enthalpy_ev": 4.897}

NC(=O)c1cnc(F)cn1:

{"bond": "C-C", "radicals_formed": "N[C]=O + Fc1cn[c]cn1", "bond_dissociation_enthalpy_ev": 4.368}
{"bond": "C-N", "radicals_formed": "[NH2] + O=[C]c1cnc(F)cn1", "bond_dissociation_enthalpy_ev": 4.547}
{"bond": "C-H", "radicals_formed": "NC(=O)c1cnc(F)[c]n1 + [H]", "bond_dissociation_enthalpy_ev": 4.736}
{"bond": "C-H", "radicals_formed": "NC(=O)c1[c]nc(F)cn1 + [H]", "bond_dissociation_enthalpy_ev": 4.825}
{"bond": "N-H", "radicals_formed": "[NH]C(=O)c1cnc(F)cn1 + [H]", "bond_dissociation_enthalpy_ev": 5.072}
{"bond": "C-F", "radicals_formed": "NC(=O)c1cn[c]cn1 + [F]", "bond_dissociation_enthalpy_ev": 5.430}